Relaxed molecules: calculated positions (Å); atoms in no particular order

25
C9H12N2O2
H 2.208 0.127 0.791
C 0.783 -0.526 3.328
N -2.634 -0.859 -1.271
C 1.337 1.040 -0.936
H 1.253 -0.842 4.248
O 0.859 -1.185 -0.074
N -1.545 2.112 -2.832
C 1.839 -0.164 -0.197
C -0.029 -0.970 1.014
C -1.262 -1.831 0.735
C 0.197 1.045 -1.622
C -2.036 -1.317 -0.394
H 1.941 1.941 -0.907
H -1.904 -1.852 1.614
H -1.982 2.909 -3.257
H 2.677 -0.611 -0.733
H -0.325 0.084 1.057
H -2.094 1.293 -2.633
H 0.956 -2.393 2.373
H 0.453 0.503 3.266
H -0.942 -2.850 0.517
H -0.411 0.155 -1.674
C 0.611 -1.366 2.310
O 0.343 3.295 -2.412
C -0.298 2.264 -2.314

SMILES: C=C[C@H](CC#N)OC/C=C/C(N)=O

---

28
C9H18O
C 2.488 -1.392 0.841
H 2.356 -2.219 3.985
C -1.602 1.208 -0.606
H 2.391 0.714 0.537
H -1.741 2.468 -2.377
C 1.952 -0.187 0.102
H 2.196 -3.313 2.593
H 0.235 1.050 -1.681
H 0.004 -1.006 -0.278
C -3.436 1.249 -1.728
H -1.895 -0.223 -2.223
C 0.434 -0.089 0.136
H -3.884 1.218 -2.718
C -2.311 2.274 -1.467
C 2.635 -2.375 2.947
H -2.573 3.223 -1.003
H -1.950 1.285 0.429
H 0.342 2.028 -0.227
H -2.804 -0.718 -0.780
H -4.226 1.336 -0.983
H 2.056 -2.314 0.430
H 2.298 -0.240 -0.934
C -0.094 1.111 -0.637
H 0.104 -0.032 1.175
O 2.155 -1.278 2.208
C -2.436 0.136 -1.346
H 3.725 -2.453 2.875
H 3.578 -1.459 0.731

SMILES: COCCCCC1CCC1

---

21
C5H11NO3Si
H -2.299 -1.697 -1.519
H 0.422 -0.223 2.297
C 0.128 -0.551 -1.038
H -1.305 3.109 2.190
H -0.923 -1.263 0.567
O -1.831 1.065 0.778
H 1.272 0.606 1.012
H -0.389 -2.997 -2.197
N 0.015 -0.936 0.371
H 0.329 3.053 1.494
C 0.311 0.158 1.278
H 0.024 2.262 3.030
Si -0.964 -1.641 -2.146
H -1.037 -1.055 -3.490
O 1.974 -0.187 -2.521
H 1.741 -1.749 -0.003
C -0.417 2.497 2.062
O 2.322 -1.477 -0.736
C 1.562 -0.695 -1.514
C -0.762 1.239 1.316
H -0.173 0.483 -1.230

SMILES: CC(=O)CN[C@H]([SiH3])C(=O)O

---

21
C5H10O4S2
S 0.411 -0.327 -1.898
C -1.592 1.242 -1.015
S -2.319 2.357 0.207
H 2.558 -0.111 -0.950
C -0.273 0.663 -0.545
C 1.939 -0.943 -1.270
C 0.418 -0.118 1.579
H -2.286 0.443 -1.263
H 1.744 -1.631 -0.452
O -0.466 -1.436 -2.129
H 2.393 -1.470 -2.106
H -2.653 1.410 1.088
O 1.449 0.491 1.496
H 0.760 -1.003 3.475
H -1.417 1.838 -1.908
O -0.510 -0.160 0.584
O 0.692 0.607 -2.948
H 0.457 1.436 -0.311
H -0.905 -0.441 3.202
H -0.356 -1.915 2.417
C -0.042 -0.928 2.750

SMILES: CC(=O)O[C@H](CS)S(C)(=O)=O

---

20
C7H10FOP
H -0.711 2.337 3.394
P -0.652 -0.816 -0.736
H -1.951 0.349 1.404
H 0.556 -0.246 -2.810
C -1.192 0.978 1.849
C 0.507 0.310 0.140
O 2.416 -0.048 -1.268
C 0.119 1.008 1.234
C -1.463 1.706 2.940
H -2.440 1.685 3.400
C -0.475 -0.229 -2.466
H 1.305 -2.218 -1.277
F 2.620 1.342 0.412
C 1.894 0.475 -0.339
H 0.845 1.656 1.712
H -1.081 -0.876 -3.101
C 0.337 -2.360 -0.800
H 0.477 -2.738 0.211
H -0.872 0.782 -2.543
H -0.237 -3.100 -1.357

SMILES: C=C/C=C(/C(=O)F)P(C)C

---

23
C6H12N2O2S
H 0.105 -1.326 -2.988
C -0.718 -0.305 0.974
H 2.137 0.872 0.166
H 1.753 -0.689 -3.043
N 2.852 -0.976 -0.225
C -0.395 -0.984 -0.353
H -2.273 2.832 2.222
H 0.366 0.657 -1.507
C 0.719 -0.321 -1.177
H -1.517 -0.836 1.491
C -1.961 1.794 2.313
H -1.187 1.700 3.069
C 1.013 -1.171 -2.407
O -2.367 1.332 -0.214
S -1.292 1.361 0.736
H -2.816 1.159 2.530
H -1.304 -1.035 -0.954
N 3.624 -1.815 -0.140
H 1.398 -2.152 -2.122
C 1.959 -0.049 -0.363
O -0.157 2.210 0.499
H -0.097 -2.010 -0.124
H 0.158 -0.246 1.621

SMILES: C[C@H](C=[N+]=[N-])CCS(C)(=O)=O